Distorted molecules: calculated positions (bohr) and forces (hartree/bohr, ±0.00018); atoms in the order of the SMILES, hydrogens last

O=C/C=N/C[C@@H]1CO1:

Energy above the relaxed shape: 0.0692 hartree

atom x y z Fx Fy Fz
O1 -3.016 2.210 6.679 -0.0886 0.0219 0.0686
C2 -1.222 1.552 5.654 0.0197 0.0079 -0.1338
C3 -1.303 1.577 2.658 0.1244 -0.0235 0.0033
N4 0.953 1.235 1.407 -0.0787 0.0076 0.1980
C5 0.915 1.016 -1.002 -0.0230 0.0356 -0.1668
C6 1.509 -1.597 -1.912 -0.0429 -0.0044 -0.0151
C7 0.230 -2.663 -4.140 -0.0004 0.0515 -0.0496
O8 -0.767 -3.264 -1.821 0.0159 -0.0052 0.0177
H9 0.545 1.381 6.391 0.0574 -0.0168 0.0281
H10 -2.933 2.061 1.643 -0.0291 0.0024 -0.0120
H11 -1.009 1.712 -1.898 0.0284 -0.0185 0.0074
H12 2.336 2.341 -1.887 -0.0063 -0.0127 0.0062
H13 3.245 -2.408 -1.357 0.0128 -0.0111 0.0114
H14 -0.895 -1.274 -5.442 0.0160 -0.0262 0.0284
H15 1.273 -4.008 -5.297 -0.0057 -0.0086 0.0082

C=CCOC/C=C/[SiH3]:

Energy above the relaxed shape: 0.4226 hartree

atom x y z Fx Fy Fz
C1 -5.716 0.549 -4.225 -0.2524 -0.0896 0.0075
C2 -3.730 1.315 -3.419 0.2219 0.0547 -0.1017
C3 -2.686 3.018 -1.582 0.2574 -0.1532 -0.2546
O4 -0.279 1.546 -0.741 0.0041 0.1119 -0.0622
C5 -0.721 -0.416 0.541 -0.1067 -0.1146 0.1228
C6 1.672 -1.451 2.186 -0.1726 -0.0428 -0.0451
C7 3.440 -0.024 1.647 0.1205 -0.3998 0.2962
Si8 6.537 -1.573 3.493 0.0077 -0.0221 -0.0285
H9 -7.311 0.609 -2.625 0.0198 0.0052 -0.0330
H10 -6.623 -0.634 -5.803 0.0377 0.0238 0.0172
H11 -2.157 1.163 -5.253 -0.0290 0.0010 0.0521
H12 -3.647 2.927 -0.407 -0.2715 0.0020 0.3636
H13 -2.137 4.559 -2.294 0.0428 0.1202 -0.0484
H14 -2.516 0.109 2.330 0.0445 -0.0121 -0.0364
H15 -1.986 -2.038 -0.410 0.0357 0.0262 0.0093
H16 1.216 -3.264 3.171 0.0191 0.0229 -0.0063
H17 3.646 1.241 0.883 0.0524 0.4173 -0.2600
H18 7.610 0.108 5.432 0.0027 0.0028 -0.0014
H19 5.871 -4.100 4.978 -0.0010 0.0274 -0.0174
H20 8.849 -2.592 1.554 -0.0330 0.0190 0.0262

C=CCC[C@@H](N=O)NC(C)=O:

Energy above the relaxed shape: 0.1929 hartree

atom x y z Fx Fy Fz
C1 2.597 -4.128 1.513 -0.0104 -0.1801 0.0452
C2 3.915 -2.601 2.598 0.1675 0.1946 0.0465
C3 4.347 0.459 1.470 -0.1238 -0.0564 0.1270
C4 2.215 1.131 -0.186 0.0127 0.0803 0.0360
C5 -0.499 1.289 0.959 0.1170 0.0085 0.0205
N6 0.000 3.732 2.863 -0.0575 -0.0336 -0.0497
O7 -1.793 5.075 2.467 0.0091 0.0263 0.0170
N8 -2.305 1.516 -0.887 0.0170 0.0432 0.0248
C9 -3.097 -0.447 -2.235 -0.1390 0.1303 -0.0173
C10 -5.703 0.117 -3.698 0.1743 0.0610 -0.0874
O11 -2.412 -2.417 -1.817 0.0699 -0.1720 0.0132
H12 1.179 -3.682 0.471 -0.0871 0.0159 -0.0780
H13 2.848 -6.059 2.546 -0.0185 0.0242 -0.0341
H14 5.543 -2.941 3.893 -0.0225 -0.0066 -0.0059
H15 4.082 1.658 3.237 0.0101 -0.0140 -0.0158
H16 6.048 0.832 0.878 0.0941 0.0087 -0.0413
H17 2.291 -0.048 -1.585 -0.0111 -0.0767 -0.0866
H18 2.936 2.886 -1.153 -0.0243 -0.0012 0.0101
H19 -0.643 -0.228 2.239 -0.0109 -0.0216 0.0157
H20 -2.944 3.238 -0.694 -0.0324 0.0279 -0.0187
H21 -4.940 -0.203 -5.805 -0.0221 -0.0015 0.0374
H22 -5.914 2.106 -3.837 -0.0227 0.0152 0.0127
H23 -6.988 -1.124 -3.402 -0.0893 -0.0728 0.0289

CC(=O)NCC(=O)Cc1ccncc1:

Energy above the relaxed shape: 0.0055 hartree

atom x y z Fx Fy Fz
C1 6.108 -4.687 -3.876 0.0022 0.0525 0.0452
C2 3.558 -4.491 -2.626 -0.0002 0.0019 0.0010
O3 2.616 -6.233 -1.448 0.0000 -0.0006 -0.0002
N4 2.351 -2.245 -2.885 0.0002 -0.0003 0.0000
C5 -0.087 -1.850 -1.783 -0.0003 -0.0004 0.0003
C6 -0.981 0.803 -2.303 -0.0001 0.0002 -0.0001
O7 0.230 2.252 -3.596 0.0001 0.0002 -0.0002
C8 -3.429 1.583 -1.045 0.0001 0.0000 0.0004
C9 -2.887 2.427 1.624 -0.0002 -0.0001 0.0000
C10 -1.519 4.628 2.081 0.0003 0.0002 -0.0006
C11 -1.019 5.322 4.561 -0.0001 -0.0002 0.0006
N12 -1.773 3.995 6.575 -0.0003 -0.0005 -0.0005
C13 -3.076 1.886 6.117 0.0004 0.0006 0.0002
C14 -3.671 1.029 3.704 -0.0001 -0.0002 0.0002
H15 7.508 -5.136 -2.441 -0.0002 0.0012 0.0007
H16 6.659 -2.966 -4.854 0.0001 0.0008 0.0010
H17 6.061 -6.121 -5.108 -0.0017 -0.0557 -0.0478
H18 3.099 -0.799 -3.867 0.0000 0.0000 0.0000
H19 -1.482 -3.180 -2.535 0.0001 0.0002 0.0001
H20 -0.055 -2.160 0.261 0.0000 0.0000 -0.0002
H21 -4.752 0.005 -1.024 0.0000 -0.0001 0.0000
H22 -4.229 3.130 -2.138 -0.0001 0.0001 -0.0002
H23 -0.845 5.776 0.530 -0.0001 -0.0001 0.0003
H24 0.038 7.026 4.957 0.0000 0.0001 -0.0001
H25 -3.677 0.827 7.760 0.0000 0.0000 -0.0001
H26 -4.738 -0.699 3.466 0.0001 0.0001 0.0000

C[Si](C)(C)O/C=C\CC#N:

Energy above the relaxed shape: 0.0551 hartree

atom x y z Fx Fy Fz
C1 -4.392 2.429 -0.431 0.0090 0.0768 0.1046
Si2 -1.141 1.747 -0.845 0.0283 -0.0188 -0.0199
C3 -1.262 -0.357 -3.645 0.0129 -0.0037 -0.0019
C4 1.026 4.453 -1.302 -0.0031 0.0015 0.0028
O5 0.128 0.158 1.573 -0.0037 0.0040 0.0000
C6 -0.691 -2.106 2.424 -0.0011 -0.0015 0.0006
C7 0.941 -3.912 3.070 0.0000 0.0008 -0.0003
C8 3.750 -3.520 2.800 0.0002 0.0001 -0.0002
C9 4.493 -3.118 0.159 -0.0003 -0.0003 0.0009
N10 5.047 -2.792 -1.928 0.0004 0.0002 -0.0007
H11 -5.604 1.190 0.478 -0.0267 -0.0326 0.0023
H12 -5.247 3.858 -1.469 -0.0193 0.0151 -0.0321
H13 -4.327 4.007 1.730 0.0051 -0.0402 -0.0536
H14 0.623 -1.046 -4.110 -0.0001 -0.0022 -0.0030
H15 -2.012 0.644 -5.282 -0.0004 0.0009 0.0000
H16 -2.472 -1.991 -3.302 -0.0003 0.0004 0.0008
H17 2.911 3.780 -1.798 -0.0015 -0.0009 0.0003
H18 1.175 5.575 0.420 0.0003 0.0005 -0.0003
H19 0.366 5.686 -2.814 -0.0001 0.0002 -0.0003
H20 -2.718 -2.364 2.596 0.0005 0.0000 -0.0001
H21 0.241 -5.683 3.793 -0.0002 -0.0001 0.0000
H22 4.788 -5.142 3.516 0.0001 0.0000 0.0001
H23 4.359 -1.864 3.866 0.0000 -0.0002 0.0000

O=C[C@@H](F)Cl:

Energy above the relaxed shape: 0.0534 hartree

atom x y z Fx Fy Fz
O1 2.194 -2.178 -1.770 -0.0001 0.0045 0.0064
C2 0.246 -1.117 -1.289 -0.0135 0.0094 -0.0133
C3 0.063 0.881 0.758 -0.0348 0.0319 -0.0060
F4 -1.619 3.507 -0.441 0.0472 -0.0734 0.0321
Cl5 -1.635 -0.450 3.308 0.0049 0.0145 -0.0172
H6 -1.545 -1.513 -2.270 0.0013 -0.0012 0.0017
H7 1.907 1.475 1.428 -0.0049 0.0144 -0.0038